A distorted molecule: calculated positions (Å), relaxed positions (Å), forces (kJ/mol/Å, ±0.9) and work on the way back, half of force times distance (kJ/mol); atoms in the order of the SMILES, hydrogens last

COP(=O)(OC)Oc1ncccc1C(N)=O:

27
positions, relaxed positions, forces, work
C 0.874 1.645 2.836 0.702 1.632 2.848 -672.5 286.6 160.9 56.9
O 0.633 2.365 1.604 0.699 2.225 1.538 62.2 -206.4 -250.6 24.8
P 0.909 1.445 0.233 1.044 1.382 0.279 1062.6 -46.8 847.6 92.7
O 1.959 0.319 0.637 1.951 0.250 0.486 -306.2 250.4 -129.3 2.3
O 1.565 2.479 -0.647 1.484 2.517 -0.691 72.4 243.3 -296.6 8.2
C 2.067 2.241 -2.049 1.846 2.185 -2.040 -1116.0 232.1 -26.3 116.7
O -0.168 0.861 -0.457 -0.312 0.899 -0.415 -820.8 -115.7 -296.6 50.7
C -1.129 -0.188 0.031 -1.002 -0.197 0.061 439.9 383.2 -133.4 24.2
N -1.748 -0.048 1.096 -1.685 -0.001 1.173 -155.0 52.5 192.2 3.8
C -2.515 -1.096 1.642 -2.456 -1.004 1.606 197.9 686.7 270.3 32.6
C -2.524 -2.202 0.922 -2.595 -2.203 0.926 -110.7 -144.6 84.8 4.2
C -1.730 -2.082 -0.220 -1.860 -2.385 -0.237 -134.2 -874.3 -361.5 144.3
C -0.825 -1.184 -0.786 -1.009 -1.379 -0.680 -508.9 -466.4 231.5 104.6
C -0.108 -1.686 -1.908 -0.191 -1.660 -1.908 -154.5 -176.9 -468.5 4.1
N 1.127 -1.190 -1.974 1.108 -1.297 -1.853 192.9 -201.8 -250.3 -6.2
O -0.723 -2.445 -2.779 -0.694 -2.235 -2.859 280.7 269.0 311.1 19.9
H 1.520 0.852 2.897 1.495 0.893 2.921 155.6 -144.8 -38.4 -5.4
H 0.914 2.454 3.565 0.875 2.444 3.545 134.1 -10.0 0.8 -2.6
H -0.297 1.386 3.201 -0.265 1.173 3.027 282.1 -51.8 -99.6 18.7
H 1.098 1.831 -2.720 0.998 1.747 -2.558 264.7 0.6 192.2 2.3
H 2.148 3.115 -2.577 2.134 3.117 -2.510 98.7 242.8 -22.2 -1.2
H 2.805 1.704 -1.918 2.685 1.493 -2.039 693.1 -523.0 42.3 11.0
H -2.751 -0.554 2.677 -2.991 -0.822 2.529 -57.7 -266.2 -188.0 56.5
H -3.125 -3.036 1.396 -3.253 -2.972 1.300 102.7 40.0 -161.2 2.4
H -1.894 -3.299 -0.886 -1.923 -3.296 -0.815 90.5 375.7 168.8 5.2
H 1.521 -0.856 -1.114 1.532 -0.936 -1.007 54.2 39.9 56.6 1.7
H 1.782 -1.685 -2.676 1.686 -1.576 -2.625 -147.6 126.2 163.2 18.1

Sum of the work: 790.6 kJ/mol. Energy above the relaxed shape: 820.3 kJ/mol